Distorted molecules, calculated positions (Å), displacements from the relaxed shape (Å), forces (eV/Å, ±0.009) and work on the way back, half of force times distance (eV). Atoms in the order of the SMILES, hydrogens last

# C=CO[C@H](/C=C/Cc1ccccc1)[S@](C)=O

32
positions, displacements, forces, work
C 3.325 -3.312 -0.840 0.027 -0.094 -0.002 -6.445 6.853 4.414 0.414
C 3.129 -2.028 -1.267 -0.009 -0.038 0.050 1.813 -1.500 -1.756 0.024
O 2.253 -1.157 -0.706 0.004 -0.032 0.019 0.143 1.338 -0.549 0.026
C 2.181 0.128 -1.355 0.045 -0.010 -0.047 -2.528 0.079 1.578 0.094
C 1.538 1.160 -0.400 0.067 0.064 -0.018 -0.458 -5.074 1.276 0.189
C 0.916 0.719 0.731 0.012 -0.029 -0.042 0.629 -0.457 -0.298 -0.017
C 0.138 1.621 1.607 -0.010 -0.080 -0.042 2.852 3.467 1.323 0.181
C -1.256 1.281 1.638 0.060 -0.048 -0.051 -2.813 -0.264 1.934 0.127
C -1.858 0.743 2.801 0.022 0.012 -0.012 -1.055 -0.098 -1.864 0.001
C -3.218 0.354 2.875 0.003 -0.004 0.053 2.037 2.641 -5.429 0.146
C -4.044 0.544 1.789 -0.030 -0.036 0.086 4.077 2.390 -3.534 0.256
C -3.399 1.197 0.562 0.061 0.020 -0.012 -3.113 -1.079 1.632 0.116
C -2.087 1.609 0.567 0.033 0.065 -0.001 -0.212 -0.729 -1.102 0.027
S 1.150 0.071 -2.943 -0.025 -0.040 -0.041 1.778 0.199 0.277 0.032
C -0.129 -0.940 -2.303 0.038 -0.022 0.002 -0.903 0.786 0.121 0.026
O 1.984 -0.721 -3.902 0.025 -0.007 -0.047 -0.634 0.219 0.315 0.016
H 2.700 -3.565 0.055 -0.034 0.005 0.044 0.923 -0.366 -0.990 0.038
H 3.929 -3.868 -1.296 -0.077 0.009 0.018 4.733 -4.577 -3.365 0.233
H 3.686 -1.654 -2.188 0.027 -0.049 -0.006 -0.873 -0.375 1.355 0.007
H 3.084 0.539 -1.683 -0.028 0.033 -0.042 1.805 -0.061 -0.592 0.014
H 1.454 2.119 -0.741 0.021 -0.004 -0.016 -0.103 2.397 -0.662 0.001
H 0.895 -0.347 1.131 -0.049 -0.060 0.041 0.407 1.357 -1.184 0.075
H 0.295 2.745 1.287 0.031 0.027 0.015 -0.420 -2.013 0.243 0.032
H 0.562 1.660 2.670 0.011 -0.017 0.007 -0.473 -0.464 -1.298 0.003
H -1.296 0.551 3.650 -0.029 -0.008 -0.039 1.304 -0.193 1.360 0.045
H -3.648 -0.030 3.643 -0.003 0.073 -0.060 -1.995 -2.408 5.254 0.243
H -5.049 0.318 1.673 0.007 0.024 -0.036 -1.635 -0.588 0.319 0.019
H -4.115 1.354 -0.303 -0.043 -0.003 -0.004 1.263 -0.035 1.026 0.029
H -1.648 2.048 -0.340 0.042 0.043 -0.027 -0.225 -0.054 0.451 0.012
H -0.677 -0.395 -1.526 -0.002 0.024 -0.044 0.252 -0.006 -0.047 -0.001
H -0.781 -1.006 -3.154 0.062 0.041 -0.007 -0.448 -0.563 -0.300 0.024
H 0.223 -1.871 -1.934 -0.021 0.004 0.059 0.318 -0.821 0.093 0.002

Sum of the work: 2.433 eV. Energy above the relaxed shape: 2.375 eV

# CC(=O)c1cc(-c2ccc(N)cc2)[nH]n1

26
positions, displacements, forces, work
C -2.448 3.162 -3.346 -0.009 0.002 -0.009 -0.022 0.462 1.008 0.004
C -2.504 1.811 -2.746 -0.021 0.029 -0.008 0.090 -1.304 0.171 0.021
O -3.339 0.954 -3.018 -0.001 -0.015 0.009 0.311 0.861 0.005 0.007
C -1.439 1.460 -1.786 -0.012 0.032 -0.019 -0.553 -2.273 0.359 0.036
C -1.248 0.212 -1.128 0.015 0.011 -0.036 -0.034 -0.917 1.004 0.023
C -0.125 0.380 -0.292 0.022 0.004 0.012 -1.023 0.322 -1.121 0.017
C 0.589 -0.482 0.658 0.048 0.032 0.028 -1.932 -2.216 -2.328 0.114
C 1.168 -0.005 1.760 -0.039 0.017 0.006 2.169 -0.624 2.191 0.041
C 1.872 -0.918 2.641 0.016 -0.042 0.008 -0.366 2.960 0.485 0.063
C 1.856 -2.256 2.446 0.010 -0.001 0.029 -0.229 -0.723 -1.138 0.017
N 2.562 -3.118 3.265 0.022 -0.006 -0.001 -0.074 -0.558 -1.480 -0.002
C 1.191 -2.758 1.296 0.015 -0.005 0.000 0.015 -0.031 0.226 0.000
C 0.553 -1.921 0.425 0.016 -0.026 0.007 0.391 1.655 0.563 0.016
N 0.269 1.666 -0.541 -0.004 0.018 0.003 -1.597 -1.192 -0.758 0.009
N -0.505 2.279 -1.447 -0.025 -0.028 -0.017 1.831 2.528 0.597 0.063
H -1.511 3.350 -3.822 -0.018 0.042 0.033 0.671 -0.152 -0.488 0.017
H -2.482 3.927 -2.560 0.005 0.016 -0.011 -0.264 -0.214 -0.110 0.002
H -3.256 3.242 -4.017 0.016 -0.034 0.007 -0.851 0.368 -0.785 0.016
H -1.915 -0.661 -1.150 -0.019 0.003 0.012 0.537 0.629 -0.110 0.005
H 1.180 1.060 1.933 -0.019 0.020 -0.034 0.044 0.019 0.342 0.006
H 2.404 -0.490 3.519 0.040 -0.017 0.020 -0.452 -0.370 -0.703 0.013
H 2.200 -4.048 3.276 -0.002 0.012 0.002 -0.078 -0.368 0.060 0.002
H 2.665 -2.755 4.156 -0.013 0.005 -0.043 0.376 0.543 1.956 0.043
H 1.209 -3.822 1.121 0.040 -0.003 0.011 -0.072 -0.176 -0.067 0.002
H 0.044 -2.291 -0.444 0.007 0.006 0.009 -0.084 -0.132 -0.244 0.002
H 1.066 2.092 -0.177 -0.033 0.003 0.004 1.197 0.904 0.363 0.018

Sum of the work: 0.556 eV. Energy above the relaxed shape: 0.553 eV

# O=C(OO)[C@H]1CCC[C@H]1O

20
positions, displacements, forces, work
O 0.320 0.082 2.461 0.000 0.000 0.000 1.416 3.151 -5.280 0.000
C 0.698 0.846 1.280 0.063 0.128 -0.197 -2.877 -6.918 12.125 1.728
O 1.597 1.652 1.524 0.000 0.000 0.000 3.265 3.725 -1.469 0.000
O 2.168 1.735 2.843 0.000 0.000 0.000 -0.298 -0.150 -0.383 0.000
C 0.077 0.591 0.095 0.000 0.000 0.000 -0.877 0.567 -4.159 0.000
C 0.972 -0.255 -0.839 0.000 0.000 0.000 0.061 -0.148 -0.386 0.000
C -0.006 -0.852 -1.879 0.000 0.000 0.000 -0.016 0.015 -0.008 0.000
C -1.409 -0.384 -1.458 0.000 0.000 0.000 0.094 0.065 -0.006 0.000
C -1.282 -0.116 0.030 0.000 0.000 0.000 -0.097 -0.325 0.546 0.000
O -1.253 -1.373 0.676 0.000 0.000 0.000 -0.107 0.099 -0.275 0.000
H 1.627 1.062 3.306 0.000 0.000 0.000 -0.550 -0.479 -0.162 0.000
H -0.030 1.596 -0.315 0.000 0.000 0.000 -0.290 0.063 -0.793 0.000
H 1.752 0.354 -1.286 0.000 0.000 0.000 0.024 0.021 -0.032 0.000
H 1.452 -1.048 -0.269 0.000 0.000 0.000 -0.050 0.042 0.080 0.000
H 0.051 -1.937 -1.857 0.000 0.000 0.000 0.005 0.005 0.014 0.000
H 0.236 -0.530 -2.889 0.000 0.000 0.000 0.011 0.013 -0.004 0.000
H -2.184 -1.122 -1.654 0.000 0.000 0.000 0.012 0.015 0.045 0.000
H -1.681 0.542 -1.967 0.000 0.000 0.000 0.013 -0.006 -0.011 0.000
H -2.088 0.508 0.426 0.000 0.000 0.000 0.056 0.035 0.011 0.000
H -0.953 -1.225 1.580 0.000 0.000 0.000 0.207 0.212 0.143 0.000

Sum of the work: 1.728 eV. Energy above the relaxed shape: 1.998 eV

# CN(C)[C@H]1COCO1

19
positions, displacements, forces, work
C -0.778 1.287 0.821 0.032 0.111 -0.115 -3.908 -5.403 4.901 0.644
N -0.093 -0.165 0.940 0.014 -0.082 -0.198 -2.442 12.455 14.846 1.998
C 0.926 0.121 1.942 -0.156 -0.003 -0.009 2.264 -1.304 -1.742 0.167
C 0.190 -0.877 0.024 -0.012 -0.102 0.098 -3.990 0.869 -12.505 0.633
C -1.136 -0.992 -0.807 -0.120 0.109 0.133 14.615 -5.376 -12.463 1.999
O -1.076 -0.083 -1.974 -0.064 0.010 -0.036 0.804 -0.664 2.888 0.081
C 0.351 0.071 -2.104 0.000 -0.032 0.096 -1.274 1.180 -7.354 0.372
O 0.955 -0.058 -0.979 -0.071 -0.063 -0.010 3.055 0.410 2.152 0.132
H -1.003 1.826 1.956 0.092 0.255 0.047 0.598 -2.275 -3.089 0.335
H -0.352 2.002 0.317 -0.162 0.083 -0.105 3.049 3.178 -3.197 -0.053
H -1.688 0.914 0.355 0.024 -0.107 0.004 -0.481 1.339 0.148 0.077
H 1.547 -0.704 2.077 -0.037 0.124 -0.038 0.591 -2.587 0.263 0.176
H 0.809 0.414 2.924 0.023 -0.114 0.007 -2.060 0.860 1.838 0.066
H 1.767 0.705 1.629 -0.024 -0.113 0.145 0.004 1.552 -1.082 0.166
H 0.708 -1.606 0.337 -0.051 0.066 0.141 3.739 -6.136 1.171 0.215
H -0.960 -2.227 -1.551 -0.057 -0.139 -0.153 -0.924 2.929 2.570 0.374
H -1.896 -0.945 -0.399 0.053 0.109 -0.009 -12.993 0.665 7.088 0.340
H 0.756 -0.684 -2.880 0.036 -0.016 0.009 -0.853 0.411 0.875 0.015
H 0.430 1.118 -2.820 -0.061 0.021 -0.201 0.206 -2.105 2.691 0.299

Sum of the work: 8.036 eV. Energy above the relaxed shape: 7.868 eV